Isomers (computed, isolated molecules, 298.15 K, ±1 kJ/mol)

C13H13FO2:

isomer                              ΔH relative to the lowest isomer listed (kJ/mol)
C=CO[C@@H](/C=C\c1ccc(F)cc1)C(C)=O  5.4
C=CO[C@@H](/C=C/c1ccc(F)cc1)C(C)=O  0.0

C9H17NO2:

isomer                             ΔH relative to the lowest isomer listed (kJ/mol)
CC[C@@]12CCC[C@@H]1N[C@@](C)(O)O2  0.0
CC[C@@]12CCC[C@@H]1N[C@](C)(O)O2   7.9
CC[C@@]12CCC[C@H]1N[C@@](C)(O)O2   73.9
CC[C@@]12CCC[C@H]1N[C@](C)(O)O2    76.7